Computed bond strengths (gas phase, 298.15 K, some bonds left out, from a machine-learned potential, ±0.02 eV):

NC(=O)CC(Br)CCBr:

bond: radicals formed, bond dissociation enthalpy (eV)
- N-H: [NH]C(=O)CC(Br)CCBr + [H], 4.916
- C-N: [NH2] + O=[C]CC(Br)CCBr, 4.347
- C-H: NC(=O)CC(Br)C[CH]Br + [H], 4.284
- C-H: NC(=O)C[C](Br)CCBr + [H], 4.210
- C-H: NC(=O)CC(Br)[CH]CBr + [H], 4.178
- C-H: NC(=O)[CH]C(Br)CCBr + [H], 4.117
- C-C: [CH2]C(Br)CC(N)=O + [CH2]Br, 3.836
- C-C: NC(=O)C[CH]Br + [CH2]CBr, 3.817
- C-C: [CH2]C(N)=O + Br[CH]CCBr, 3.757
- C-C: N[C]=O + [CH2]C(Br)CCBr, 3.698
- C-Br: [CH2]CC(Br)CC(N)=O + [Br], 3.116
- C-Br: NC(=O)C[CH]CCBr + [Br], 3.078

NC(=O)CC(Cl)CCC(F)(F)F:

- C-F: NC(=O)CC(Cl)CC[C](F)F + [F], 5.548
- N-H: [NH]C(=O)CC(Cl)CCC(F)(F)F + [H], 4.902
- C-H: NC(=O)CC(Cl)C[CH]C(F)(F)F + [H], 4.437
- C-C: [CH2]CC(Cl)CC(N)=O + F[C](F)F, 4.415
- C-N: [NH2] + O=[C]CC(Cl)CCC(F)(F)F, 4.335
- C-H: NC(=O)CC(Cl)[CH]CC(F)(F)F + [H], 4.323
- C-H: NC(=O)C[C](Cl)CCC(F)(F)F + [H], 4.180
- C-H: NC(=O)[CH]C(Cl)CCC(F)(F)F + [H], 4.168
- C-C: [CH2]C(Cl)CC(N)=O + [CH2]C(F)(F)F, 4.041
- C-C: NC(=O)C[CH]Cl + [CH2]CC(F)(F)F, 3.877
- C-C: N[C]=O + [CH2]C(Cl)CCC(F)(F)F, 3.785
- C-C: [CH2]C(N)=O + FC(F)(F)CC[CH]Cl, 3.714
- C-Cl: NC(=O)C[CH]CCC(F)(F)F + [Cl], 3.714

NC(=O)CC(O)CCBr:

- N-H: [NH]C(=O)CC(O)CCBr + [H], 4.925
- O-H: NC(=O)CC([O])CCBr + [H], 4.680
- C-N: [NH2] + O=[C]CC(O)CCBr, 4.366
- C-H: NC(=O)CC(O)C[CH]Br + [H], 4.312
- C-O: NC(=O)C[CH]CCBr + [OH], 4.287
- C-H: NC(=O)CC(O)[CH]CBr + [H], 4.248
- C-H: NC(=O)C[C](O)CCBr + [H], 4.064
- C-C: [CH2]C(O)CC(N)=O + [CH2]Br, 3.978
- C-C: N[C]=O + [CH2]C(O)CCBr, 3.945
- C-C: [CH2]C(N)=O + O[CH]CCBr, 3.770
- C-C: NC(=O)C[CH]O + [CH2]CBr, 3.675
- C-Br: [CH2]CC(O)CC(N)=O + [Br], 3.113

NC(=O)CCC(N)CCO:

- N-H: [NH]C(=O)CCC(N)CCO + [H], 4.924
- O-H: NC(=O)CCC(N)CC[O] + [H], 4.614
- C-N: [NH2] + NC(CCO)CC[C]=O, 4.386
- C-H: NC(=O)CCC(N)[CH]CO + [H], 4.341
- C-H: NC(=O)C[CH]C(N)CCO + [H], 4.333
- N-H: [NH]C(CCO)CCC(N)=O + [H], 4.325
- C-O: [CH2]CC(N)CCC(N)=O + [OH], 4.153
- C-H: NC(=O)[CH]CC(N)CCO + [H], 4.081
- C-H: N[C](CCO)CCC(N)=O + [H], 4.024
- C-H: NC(=O)CCC(N)C[CH]O + [H], 3.991
- C-C: [CH2]C(N)CCC(N)=O + [CH2]O, 3.867
- C-C: N[C]=O + [CH2]CC(N)CCO, 3.834
- C-C: [CH2]C(N)=O + [CH2]C(N)CCO, 3.815
- C-N: NC(=O)CC[CH]CCO + [NH2], 3.737
- C-C: N[CH]CCC(N)=O + [CH2]CO, 3.731
- C-C: [CH2]CC(N)=O + N[CH]CCO, 3.721

NC(CCC1CC1)Cc1ccccc1:

- C-H: NC(CCC1CC1)Cc1cc[c]cc1 + [H], 4.893
- C-H: NC(CCC1CC1)Cc1c[c]ccc1 + [H], 4.874
- C-H: NC(CCC1CC1)Cc1[c]cccc1 + [H], 4.874
- C-H: NC(CCC1[CH]C1)Cc1ccccc1 + [H], 4.717
- C-H: NC(CC[C]1CC1)Cc1ccccc1 + [H], 4.604
- C-C: [CH2]C(N)CCC1CC1 + [c]1ccccc1, 4.529
- N-H: [NH]C(CCC1CC1)Cc1ccccc1 + [H], 4.381
- C-H: NC([CH]CC1CC1)Cc1ccccc1 + [H], 4.316
- C-C: [CH2]CC(N)Cc1ccccc1 + [CH]1CC1, 4.235
- C-H: NC(C[CH]C1CC1)Cc1ccccc1 + [H], 4.175
- C-H: N[C](CCC1CC1)Cc1ccccc1 + [H], 3.966
- C-H: NC([CH]c1ccccc1)CCC1CC1 + [H], 3.883
- C-N: [NH2] + [CH](CCC1CC1)Cc1ccccc1, 3.790
- C-C: [CH2]C(N)Cc1ccccc1 + [CH2]C1CC1, 3.778
- C-C: N[CH]Cc1ccccc1 + [CH2]CC1CC1, 3.596
- C-C: N[CH]CCC1CC1 + [CH2]c1ccccc1, 3.123

NCC(CCF)CC(N)=O:

- N-H: [NH]C(=O)CC(CN)CCF + [H], 4.914
- C-N: NCC(C[C]=O)CCF + [NH2], 4.365
- C-H: NCC([CH]CF)CC(N)=O + [H], 4.332
- N-H: [NH]CC(CCF)CC(N)=O + [H], 4.308
- C-H: NCC(C[CH]F)CC(N)=O + [H], 4.281
- C-H: NC[C](CCF)CC(N)=O + [H], 4.183
- C-H: NCC([CH]C(N)=O)CCF + [H], 4.167
- C-H: N[CH]C(CCF)CC(N)=O + [H], 3.999
- C-C: [CH2]C(CN)CC(N)=O + [CH2]F, 3.966
- C-C: [CH2]C(CN)CCF + N[C]=O, 3.867
- C-C: NC[CH]CC(N)=O + [CH2]CF, 3.826
- C-C: NC[CH]CCF + [CH2]C(N)=O, 3.781
- C-N: [NH2] + [CH2]C(CCF)CC(N)=O, 3.759
- C-C: [CH2]N + NC(=O)C[CH]CCF, 3.564

NCCC(Br)CCC(=O)O:

- C-O: NCCC(Br)CC[C]=O + [OH], 4.798
- O-H: NCCC(Br)CCC([O])=O + [H], 4.793
- N-H: [NH]CCC(Br)CCC(=O)O + [H], 4.347
- C-H: NC[CH]C(Br)CCC(=O)O + [H], 4.302
- C-H: NCCC(Br)[CH]CC(=O)O + [H], 4.292
- C-H: NCC[C](Br)CCC(=O)O + [H], 4.234
- C-H: NCCC(Br)C[CH]C(=O)O + [H], 4.122
- C-C: [CH2]CC(Br)CCN + O=[C]O, 4.095
- C-H: N[CH]CC(Br)CCC(=O)O + [H], 3.948
- C-C: [CH2]CN + O=C(O)CC[CH]Br, 3.935
- C-C: NCC[CH]Br + [CH2]CC(=O)O, 3.915
- C-C: [CH2]C(Br)CCN + [CH2]C(=O)O, 3.690
- C-C: [CH2]N + [CH2]C(Br)CCC(=O)O, 3.517
- C-Br: NCC[CH]CCC(=O)O + [Br], 3.114

NCCC(CCO)c1ccccc1:

- C-H: NCCC(CCO)c1cc[c]cc1 + [H], 4.890
- C-H: NCCC(CCO)c1c[c]ccc1 + [H], 4.872
- C-H: NCCC(CCO)c1[c]cccc1 + [H], 4.863
- O-H: NCCC(CC[O])c1ccccc1 + [H], 4.522
- N-H: [NH]CCC(CCO)c1ccccc1 + [H], 4.286
- C-H: NC[CH]C(CCO)c1ccccc1 + [H], 4.232
- C-C: NCC[CH]CCO + [c]1ccccc1, 4.222
- C-H: NCCC([CH]CO)c1ccccc1 + [H], 4.202
- C-O: [CH2]CC(CCN)c1ccccc1 + [OH], 4.079
- C-H: NCCC(C[CH]O)c1ccccc1 + [H], 4.000
- C-H: N[CH]CC(CCO)c1ccccc1 + [H], 3.996
- C-C: [CH2]C(CCN)c1ccccc1 + [CH2]O, 3.746
- C-H: NCC[C](CCO)c1ccccc1 + [H], 3.744
- C-N: [NH2] + [CH2]CC(CCO)c1ccccc1, 3.699
- C-C: [CH2]N + [CH2]C(CCO)c1ccccc1, 3.558
- C-C: NCC[CH]c1ccccc1 + [CH2]CO, 3.357
- C-C: [CH2]CN + OCC[CH]c1ccccc1, 3.353